Isomers, calculated (isolated molecules, 298.15 K, ±0.2 kcal/mol)

C9H17N

isomer: enthalpy above the lowest of these (kcal/mol)
CN(C)[C@@H]1CC[C@@H]2C[C@@H]2C1: 0.0
CN(C)[C@@H]1CC[C@H]2C[C@H]2C1: 0.3
CN(C)[C@@H]1CC[C@@H]2C[C@H]2C1: 29.4
CN(C)[C@@H]1CC[C@H]2C[C@@H]2C1: 29.4

C7H12N2O4

CC(C)(C)CC(=O)O/N=C/[N+](=O)[O-]: 0.0
CC(C)(C)CC(=O)O/N=C\[N+](=O)[O-]: 0.9

C7H11NO2

C=C[C@@H](N)O/C=C/C(C)=O: 0.0
C=C[C@@H](N)O/C=C\C(C)=O: 2.4

C14H21N3S

N[C@@H]1[C@@H]2CCCC[C@@H]2CS[C@H]1/C=C/c1c[nH]cn1: 0.0
N[C@@H]1[C@@H]2CCCC[C@@H]2CS[C@@H]1/C=C/c1c[nH]cn1: 1.8
N[C@@H]1[C@@H]2CCCC[C@H]2CS[C@@H]1/C=C/c1c[nH]cn1: 4.4
N[C@@H]1[C@@H]2CCCC[C@@H]2CS[C@H]1/C=C\c1c[nH]cn1: 6.9